Computed electron affinities of radicals (gas phase, 298.15 K, ±2 kJ/mol):

| radical | anion | electron affinity (kJ/mol) |
| --- | --- | --- |
| N#CCC=CC(=O)[CH]F | N#CCC=CC(=O)[CH-]F | 228 |
| N#C[CH]C=CC(=O)CF | N#C[CH-]C=CC(=O)CF | 274 |